Effects of one substituent (calculated, gas phase, 298.15 K, from a machine-learned potential, ±0.02 eV):

**Bond dissociation enthalpy**

| substituent | molecule | product | bond dissociation enthalpy (eV) |
| --- | --- | --- | --- |
| carbamoyl | NC(=O)CNS(=O)(=O)c1ccccc1 | NC(=O)CNS(=O)(=O)c1c[c]ccc1 + [H] | 4.900 |
| benzyl | O=S(=O)(NCCc1ccccc1)c1ccccc1 | O=S(=O)(NCCc1ccccc1)c1c[c]ccc1 + [H] | 4.900 |
| phenyl | O=S(=O)(NCc1ccccc1)c1ccccc1 | O=S(=O)(NCc1ccccc1)c1c[c]ccc1 + [H] | 4.903 |
| tert-butyl | CC(C)(C)CNS(=O)(=O)c1ccccc1 | CC(C)(C)CNS(=O)(=O)c1c[c]ccc1 + [H] | 4.903 |
| dimethylamino | CN(C)CNS(=O)(=O)c1ccccc1 | CN(C)CNS(=O)(=O)c1c[c]ccc1 + [H] | 4.903 |
| cyclopropyl | O=S(=O)(NCC1CC1)c1ccccc1 | O=S(=O)(NCC1CC1)c1c[c]ccc1 + [H] | 4.905 |
| methyl | CCNS(=O)(=O)c1ccccc1 | CCNS(=O)(=O)c1c[c]ccc1 + [H] | 4.905 |
| ethynyl | C#CCNS(=O)(=O)c1ccccc1 | C#CCNS(=O)(=O)c1c[c]ccc1 + [H] | 4.906 |
| methylthio | CSCNS(=O)(=O)c1ccccc1 | CSCNS(=O)(=O)c1c[c]ccc1 + [H] | 4.907 |
| acetoxy | CC(=O)OCNS(=O)(=O)c1ccccc1 | CC(=O)OCNS(=O)(=O)c1c[c]ccc1 + [H] | 4.909 |
| fluoro | O=S(=O)(NCF)c1ccccc1 | O=S(=O)(NCF)c1c[c]ccc1 + [H] | 4.911 |
| trifluoromethyl | O=S(=O)(NCC(F)(F)F)c1ccccc1 | O=S(=O)(NCC(F)(F)F)c1c[c]ccc1 + [H] | 4.913 |
| chloro | O=S(=O)(NCCl)c1ccccc1 | O=S(=O)(NCCl)c1c[c]ccc1 + [H] | 4.913 |
| bromo | O=S(=O)(NCBr)c1ccccc1 | O=S(=O)(NCBr)c1c[c]ccc1 + [H] | 4.914 |
| hydroxymethyl | O=S(=O)(NCCO)c1ccccc1 | O=S(=O)(NCCO)c1c[c]ccc1 + [H] | 4.916 |
| methylsulfonyl | CS(=O)(=O)CNS(=O)(=O)c1ccccc1 | CS(=O)(=O)CNS(=O)(=O)c1c[c]ccc1 + [H] | 4.916 |
| cyano | N#CCNS(=O)(=O)c1ccccc1 | N#CCNS(=O)(=O)c1c[c]ccc1 + [H] | 4.917 |
| nitro | O=[N+]([O-])CNS(=O)(=O)c1ccccc1 | O=[N+]([O-])CNS(=O)(=O)c1c[c]ccc1 + [H] | 4.924 |
| methoxy | COCNS(=O)(=O)c1ccccc1 | COCNS(=O)(=O)c1c[c]ccc1 + [H] | 4.939 |
| amino | NCNS(=O)(=O)c1ccccc1 | NCNS(=O)(=O)c1c[c]ccc1 + [H] | 4.941 |

| substituent | molecule | product | bond dissociation enthalpy (eV) |
| --- | --- | --- | --- |
| diazomethyl | CC(C=[N+]=[N-])CCCl | C[C](C=[N+]=[N-])CCCl + [H] | 3.131 |
| vinyl | C=CC(C)CCCl | C=C[C](C)CCCl + [H] | 3.636 |
| ethynyl | C#CC(C)CCCl | C#C[C](C)CCCl + [H] | 3.799 |
| formyl | CC(C=O)CCCl | C[C](C=O)CCCl + [H] | 3.804 |
| acetyl | CC(=O)C(C)CCCl | C[C](CCCl)C(C)=O + [H] | 3.856 |
| carboxy | CC(CCCl)C(=O)O | C[C](CCCl)C(=O)O + [H] | 3.932 |
| dimethylamino | CC(CCCl)N(C)C | C[C](CCCl)N(C)C + [H] | 3.986 |
| methoxycarbonyl | COC(=O)C(C)CCCl | COC(=O)[C](C)CCCl + [H] | 3.990 |
| carbamoyl | CC(CCCl)C(N)=O | C[C](CCCl)C(N)=O + [H] | 4.052 |
| hydroxy | CC(O)CCCl | C[C](O)CCCl + [H] | 4.084 |
| methoxy | COC(C)CCCl | CO[C](C)CCCl + [H] | 4.157 |
| phosphono | CC(CCCl)P(=O)(O)O | C[C](CCCl)P(=O)(O)O + [H] | 4.169 |
| cyclopropyl | CC(CCCl)C1CC1 | C[C](CCCl)C1CC1 + [H] | 4.183 |
| tert-butyl | CC(CCCl)C(C)(C)C | C[C](CCCl)C(C)(C)C + [H] | 4.183 |
| benzyl | CC(CCCl)Cc1ccccc1 | C[C](CCCl)Cc1ccccc1 + [H] | 4.188 |
| aminomethyl | CC(CN)CCCl | C[C](CN)CCCl + [H] | 4.193 |
| ethyl | CCC(C)CCCl | CC[C](C)CCCl + [H] | 4.209 |
| bromo | CC(Br)CCCl | C[C](Br)CCCl + [H] | 4.256 |
| H | CCCCCl | C[CH]CCCl + [H] | 4.295 |
| trifluoromethyl | CC(CCCl)C(F)(F)F | C[C](CCCl)C(F)(F)F + [H] | 4.311 |

**Proton affinity**

| substituent | molecule | product | proton affinity (eV) |
| --- | --- | --- | --- |
| nitro | O=C(OCCl)c1cccc([N+](=O)[O-])c1 | O=[N+]([O-])c1cccc(C(=[OH+])OCCl)c1 | 8.186 |
| methylsulfonyl | CS(=O)(=O)c1cccc(C(=O)OCCl)c1 | CS(=O)(=O)c1cccc(C(=[OH+])OCCl)c1 | 8.308 |
| trifluoromethyl | O=C(OCCl)c1cccc(C(F)(F)F)c1 | [OH+]=C(OCCl)c1cccc(C(F)(F)F)c1 | 8.343 |
| formyl | O=Cc1cccc(C(=O)OCCl)c1 | O=Cc1cccc(C(=[OH+])OCCl)c1 | 8.390 |
| bromo | O=C(OCCl)c1cccc(Br)c1 | [OH+]=C(OCCl)c1cccc(Br)c1 | 8.403 |
| carboxy | O=C(O)c1cccc(C(=O)OCCl)c1 | O=C(O)c1cccc(C(=[OH+])OCCl)c1 | 8.511 |
| methoxycarbonyl | COC(=O)c1cccc(C(=O)OCCl)c1 | COC(=O)c1cccc(C(=[OH+])OCCl)c1 | 8.540 |
| mercapto | O=C(OCCl)c1cccc(S)c1 | [OH+]=C(OCCl)c1cccc(S)c1 | 8.561 |
| vinyl | C=Cc1cccc(C(=O)OCCl)c1 | C=Cc1cccc(C(=[OH+])OCCl)c1 | 8.584 |
| methoxy | COc1cccc(C(=O)OCCl)c1 | COc1cccc(C(=[OH+])OCCl)c1 | 8.622 |
| phenyl | O=C(OCCl)c1cccc(-c2ccccc2)c1 | [OH+]=C(OCCl)c1cccc(-c2ccccc2)c1 | 8.636 |
| methylthio | CSc1cccc(C(=O)OCCl)c1 | CSc1cccc(C(=[OH+])OCCl)c1 | 8.639 |
| isopropyl | CC(C)c1cccc(C(=O)OCCl)c1 | CC(C)c1cccc(C(=[OH+])OCCl)c1 | 8.653 |
| methyl | Cc1cccc(C(=O)OCCl)c1 | Cc1cccc(C(=[OH+])OCCl)c1 | 8.678 |
| amino | Nc1cccc(C(=O)OCCl)c1 | Nc1cccc(C(=[OH+])OCCl)c1 | 8.703 |
| cyclopropyl | O=C(OCCl)c1cccc(C2CC2)c1 | [OH+]=C(OCCl)c1cccc(C2CC2)c1 | 8.711 |
| hydroxymethyl | O=C(OCCl)c1cccc(CO)c1 | OCc1cccc(C(=[OH+])OCCl)c1 | 8.714 |
| benzyl | O=C(OCCl)c1cccc(Cc2ccccc2)c1 | [OH+]=C(OCCl)c1cccc(Cc2ccccc2)c1 | 8.756 |
| acetamido | CC(=O)Nc1cccc(C(=O)OCCl)c1 | CC(=O)Nc1cccc(C(=[OH+])OCCl)c1 | 8.782 |
| aminomethyl | NCc1cccc(C(=O)OCCl)c1 | NCc1cccc(C(=[OH+])OCCl)c1 | 8.817 |